Computed enthalpies of isomers (isolated molecules, 298.15 K)

C9H18O2 (±2 kJ/mol):

isomer,ΔH relative to the lowest isomer listed (kJ/mol)
CC[C@H](CC(C)(C)C)C(=O)O,0.0
CC(=O)OCCCC(C)(C)C,33.6
CC(C)(C)C[C@H](CO)CC=O,112.1
CC(C)(C)C[C@H](C=O)CCO,114.0
COC[C@H](C=O)CC(C)(C)C,155.9
COC[C@H](CC=O)CC(C)C,160.8

C8H18NPS (±0.9 kJ/mol):

isomer,ΔH relative to the lowest isomer listed (kJ/mol)
CSC[P@](C)[C@H]1CCCNC1,0.0
CSC[P@](C)[C@@H]1CCCNC1,0.1